Isomers (computed, isolated molecules, 298.15 K):

C6H11F3N2O (±0.02 eV):

| isomer | relative enthalpy (eV) |
| --- | --- |
| CC(=O)NC[C@H](N)CC(F)(F)F | 0.000 |
| CCCNC(=O)[C@H](N)C(F)(F)F | 0.192 |
| CN(CC(F)(F)F)C(=O)CCN | 0.501 |
| C[C@H]1CCN[C@H](OC(F)(F)F)N1 | 0.544 |
| CCO[C@H]1CN[C@@H](C(F)(F)F)N1 | 1.244 |
| NCN1CCO[C@H](C(F)(F)F)C1 | 1.379 |

C8H8F3NO2S2 (±0.03 eV):

| isomer | relative enthalpy (eV) |
| --- | --- |
| O=S(=O)(NCC(F)(F)F)c1cccc(S)c1 | 0.000 |
| O=S(=O)(NCS)c1cccc(C(F)(F)F)c1 | 0.104 |
| FC(F)(F)Oc1csc(N[C@H]2OCCS2)c1 | 0.639 |

C4H7BrOS2 (±0.016 eV):

| isomer | relative enthalpy (eV) |
| --- | --- |
| O[C@]1(Br)CCSCS1 | 0.000 |
| CSCC(=O)SCBr | 0.146 |

C5H9NO3 (±0.008 eV):

| isomer | relative enthalpy (eV) |
| --- | --- |
| O=C(O)C/C=N/CCO | 0.000 |
| O=C(O)C/C=N\CCO | 0.123 |